Enthalpies of isomers of C5H10N2O2, computed (gas phase, 298.15 K, from a machine-learned potential, ±0.4 kcal/mol)

isomer: ΔH relative to the lowest isomer listed (kcal/mol)
- C/N=C(\N)CCC(=O)O: 0.0
- NC[C@@H](CC=O)C(N)=O: 5.8
- NCC[C@@H](C=O)C(N)=O: 7.9
- CC(=O)NC[C@@H](N)C=O: 9.5
- C/N=C(\CN)CC(=O)O: 16.0
- CCC[C@@H](N=O)C(N)=O: 51.6
- C=CC[C@@H](CN)[N+](=O)[O-]: 87.7
- CC/C(C[N+](=O)[O-])=N\C: 88.0